# Conformers, calculated (isolated molecules, atoms numbered as in the SMILES, hydrogens last, ±0.4 kJ/mol)

## CP(C)[C@@H]1C=C[C@@H](C(=O)O)C=C1

conformer: shape | relative energy (kJ/mol)
1: C1-P2-C4-C5 173°; C6-C7-C8-O9 123°; C7-C8-O10-H23 -180° | 0.00
2: C1-P2-C4-C5 -48°; C6-C7-C8-O9 123°; C7-C8-O10-H23 180° | 0.15
3: C1-P2-C4-C5 -168°; C6-C7-C8-O9 1°; C7-C8-O10-H23 179° | 4.05
4: C1-P2-C4-C5 -51°; C6-C7-C8-O9 -97°; C7-C8-O10-H23 3° | 11.96
5: C1-P2-C4-C5 -68°; C6-C7-C8-O9 -119°; C7-C8-O10-H23 0° | 16.96

## CP(C)[C@@H]1C=C[C@H](C(F)(F)F)C=C1

1: C1-P2-C4-C5 48°; C6-C7-C8-F9 57° | 0.00
2: C1-P2-C4-C5 -168°; C6-C7-C8-F9 -63° | 5.69

## CP(C)[C@@H]1C=C[C@@H](C(F)F)C=C1

1: C1-P2-C4-C5 175°; C6-C7-C8-F9 -59° | 0.00
2: C1-P2-C4-C5 -169°; C6-C7-C8-F9 -59° | 4.60
3: C1-P2-C4-C5 -49°; C6-C7-C8-F9 68° | 5.15
4: C1-P2-C4-C5 -168°; C6-C7-C8-F9 58° | 9.15

## CP(C)[C@@H]1C=C[C@H](CO)C=C1

1: C1-P2-C4-C5 -165°; C6-C7-C8-O9 -53°; C7-C8-O9-H24 -41° | 0.00
2: C1-P2-C4-C5 48°; C6-C7-C8-O9 -64°; C7-C8-O9-H24 49° | 0.03
3: C1-P2-C4-C5 176°; C6-C7-C8-O9 61°; C7-C8-O9-H24 -72° | 2.28
4: C1-P2-C4-C5 51°; C6-C7-C8-O9 63°; C7-C8-O9-H24 -177° | 2.59
5: C1-P2-C4-C5 -49°; C6-C7-C8-O9 172°; C7-C8-O9-H24 177° | 2.87

## CP(C)[C@@H]1C=C[C@@H](CO)C=C1

1: C1-P2-C4-C5 72°; C6-C7-C8-O9 64°; C7-C8-O9-H24 -43° | 0.00
2: C1-P2-C4-C5 53°; C6-C7-C8-O9 -64°; C7-C8-O9-H24 175° | 2.23
3: C1-P2-C4-C5 53°; C6-C7-C8-O9 -174°; C7-C8-O9-H24 66° | 3.15
4: C1-P2-C4-C5 175°; C6-C7-C8-O9 -174°; C7-C8-O9-H24 -78° | 3.46
5: C1-P2-C4-C5 -69°; C6-C7-C8-O9 64°; C7-C8-O9-H24 -43° | 4.44

## CS(=O)(=O)[C@@H]1C=C[C@H](C(F)F)C=C1

1: C1-S2-C5-C6 65°; C7-C8-C9-F10 -67° | 0.00
2: C1-S2-C5-C6 -178°; C7-C8-C9-F10 177° | 2.65
3: C1-S2-C5-C6 -60°; C7-C8-C9-F10 -57° | 19.50
4: C1-S2-C5-C6 -172°; C7-C8-C9-F10 -58° | 20.66